## Computed enthalpies of isomers (isolated molecules, 298.15 K)

### C6H7N3O3 (±0.02 eV)

| isomer | relative enthalpy (eV) |
| --- | --- |
| CC(=O)Nc1[nH]ncc1C(=O)O | 0.642 |
| NCC(=O)n1cc(C(=O)O)cn1 | 1.482 |
| CO[C@H](c1cncnc1)[N+](=O)[O-] | 5.122 |
| NC(=O)c1cc(C(=O)O)c(N)[nH]1 | 0.000 |

### C16H12OS (±0.03 eV)

| isomer | relative enthalpy (eV) |
| --- | --- |
| C(=C\c1cccs1)/c1cccc(-c2ccco2)c1 | 0.572 |
| c1ccc(Oc2ccc(-c3cccs3)cc2)cc1 | 0.000 |

### C11H22N2OS (±0.011 eV)

| isomer | relative enthalpy (eV) |
| --- | --- |
| CS[C@H]1CCN[C@@H](NC[C@@H]2CCOC2)C1 | 0.018 |
| CS[C@H]1CCN[C@H](NC[C@H]2CCOC2)C1 | 0.031 |
| CS[C@H]1CCN[C@H](NC[C@@H]2CCOC2)C1 | 0.000 |
| CS[C@H]1CCN[C@@H](NC[C@H]2CCOC2)C1 | 0.004 |

### C14H14N4O2 (±0.013 eV)

| isomer | relative enthalpy (eV) |
| --- | --- |
| CNc1ccccc1/C=N\c1nc(C=O)cc(CO)n1 | 0.425 |
| CNc1ccccc1/C=N/c1nc(C=O)cc(CO)n1 | 0.000 |

### C8H9BN2O4 (±0.011 eV)

| isomer | relative enthalpy (eV) |
| --- | --- |
| O=[N+]([O-])c1ccc([C@H]2N[C@H]2B(O)O)cc1 | 0.000 |
| O=[N+]([O-])c1ccc([C@H]2N[C@@H]2B(O)O)cc1 | 0.003 |

### C5H8O2S2 (±0.008 eV)

| isomer | relative enthalpy (eV) |
| --- | --- |
| CSC(=O)/C=C/[C@H](O)S | 0.000 |
| CSC(=O)/C=C\[C@H](O)S | 0.043 |